Conformers of O=C(/C=C\CCO)Cc1ccncc1 (calculated, gas phase, atoms numbered as in the SMILES, hydrogens last, from a machine-learned potential, ±0.1 kcal/mol)

conformer,shape,energy above the lowest (kcal/mol)
1,O1-C2-C3-C4 -26°; C3-C4-C5-C6 96°; C4-C5-C6-O7 -58°; C5-C6-O7-H21 -33°; O1-C2-C8-C9 111°; hydrogen bond O7-H···O1 1.96 Å,0.00
2,O1-C2-C3-C4 27°; C3-C4-C5-C6 -97°; C4-C5-C6-O7 58°; C5-C6-O7-H21 32°; O1-C2-C8-C9 -105°; hydrogen bond O7-H···O1 1.97 Å,0.03
3,O1-C2-C3-C4 -24°; C3-C4-C5-C6 96°; C4-C5-C6-O7 -59°; C5-C6-O7-H21 -33°; O1-C2-C8-C9 9°; hydrogen bond O7-H···O1 1.98 Å,0.55
4,O1-C2-C3-C4 -14°; C3-C4-C5-C6 86°; C4-C5-C6-O7 -179°; C5-C6-O7-H21 69°; O1-C2-C8-C9 -109°,1.90
5,O1-C2-C3-C4 -12°; C3-C4-C5-C6 84°; C4-C5-C6-O7 -177°; C5-C6-O7-H21 69°; O1-C2-C8-C9 -108°,1.91